Calculated bond strengths (gas phase, 298.15 K, from a machine-learned potential, ±2 kJ/mol)

**CC(=O)OCCC(C)C=O**

{"bond": "C-C", "radicals_formed": "[CH3] + CC(C=O)CCO[C]=O", "bond_dissociation_enthalpy_kj_per_mol": 392.5}
{"bond": "C-O", "radicals_formed": "C[C]=O + CC(C=O)CC[O]", "bond_dissociation_enthalpy_kj_per_mol": 415.6}
{"bond": "C-O", "radicals_formed": "CC([O])=O + [CH2]CC(C)C=O", "bond_dissociation_enthalpy_kj_per_mol": 375.5}
{"bond": "C-C", "radicals_formed": "[CH2]OC(C)=O + [CH2]C(C)C=O", "bond_dissociation_enthalpy_kj_per_mol": 376.0}
{"bond": "C-C", "radicals_formed": "[CH2]COC(C)=O + C[CH]C=O", "bond_dissociation_enthalpy_kj_per_mol": 334.0}
{"bond": "C-C", "radicals_formed": "CC(=O)OCC[CH]C=O + [CH3]", "bond_dissociation_enthalpy_kj_per_mol": 332.4}
{"bond": "C-C", "radicals_formed": "C[CH]CCOC(C)=O + [CH]=O", "bond_dissociation_enthalpy_kj_per_mol": 345.2}
{"bond": "C-H", "radicals_formed": "[CH2]C(=O)OCCC(C)C=O + [H]", "bond_dissociation_enthalpy_kj_per_mol": 411.9}
{"bond": "C-H", "radicals_formed": "CC(=O)O[CH]CC(C)C=O + [H]", "bond_dissociation_enthalpy_kj_per_mol": 410.2}
{"bond": "C-H", "radicals_formed": "CC(=O)OC[CH]C(C)C=O + [H]", "bond_dissociation_enthalpy_kj_per_mol": 417.3}
{"bond": "C-H", "radicals_formed": "C[C](C=O)CCOC(C)=O + [H]", "bond_dissociation_enthalpy_kj_per_mol": 361.2}
{"bond": "C-H", "radicals_formed": "[CH2]C(C=O)CCOC(C)=O + [H]", "bond_dissociation_enthalpy_kj_per_mol": 425.8}
{"bond": "C-H", "radicals_formed": "CC(=O)OCCC(C)[C]=O + [H]", "bond_dissociation_enthalpy_kj_per_mol": 373.9}

**CC(=O)OCCC(C)CN**

{"bond": "C-C", "radicals_formed": "[CH3] + CC(CN)CCO[C]=O", "bond_dissociation_enthalpy_kj_per_mol": 392.8}
{"bond": "C-O", "radicals_formed": "C[C]=O + CC(CN)CC[O]", "bond_dissociation_enthalpy_kj_per_mol": 418.8}
{"bond": "C-O", "radicals_formed": "CC([O])=O + [CH2]CC(C)CN", "bond_dissociation_enthalpy_kj_per_mol": 374.4}
{"bond": "C-C", "radicals_formed": "[CH2]OC(C)=O + [CH2]C(C)CN", "bond_dissociation_enthalpy_kj_per_mol": 374.5}
{"bond": "C-C", "radicals_formed": "[CH2]COC(C)=O + C[CH]CN", "bond_dissociation_enthalpy_kj_per_mol": 374.1}
{"bond": "C-C", "radicals_formed": "CC(=O)OCC[CH]CN + [CH3]", "bond_dissociation_enthalpy_kj_per_mol": 371.3}
{"bond": "C-C", "radicals_formed": "C[CH]CCOC(C)=O + [CH2]N", "bond_dissociation_enthalpy_kj_per_mol": 338.9}
{"bond": "C-N", "radicals_formed": "[CH2]C(C)CCOC(C)=O + [NH2]", "bond_dissociation_enthalpy_kj_per_mol": 359.8}
{"bond": "C-H", "radicals_formed": "[CH2]C(=O)OCCC(C)CN + [H]", "bond_dissociation_enthalpy_kj_per_mol": 413.3}
{"bond": "C-H", "radicals_formed": "CC(=O)O[CH]CC(C)CN + [H]", "bond_dissociation_enthalpy_kj_per_mol": 408.3}
{"bond": "C-H", "radicals_formed": "CC(=O)OC[CH]C(C)CN + [H]", "bond_dissociation_enthalpy_kj_per_mol": 409.7}
{"bond": "C-H", "radicals_formed": "C[C](CN)CCOC(C)=O + [H]", "bond_dissociation_enthalpy_kj_per_mol": 407.2}
{"bond": "C-H", "radicals_formed": "[CH2]C(CN)CCOC(C)=O + [H]", "bond_dissociation_enthalpy_kj_per_mol": 424.2}
{"bond": "C-H", "radicals_formed": "CC(=O)OCCC(C)[CH]N + [H]", "bond_dissociation_enthalpy_kj_per_mol": 379.2}
{"bond": "N-H", "radicals_formed": "CC(=O)OCCC(C)C[NH] + [H]", "bond_dissociation_enthalpy_kj_per_mol": 416.6}

**CC(=O)OCCC(C)CO**

{"bond": "C-C", "radicals_formed": "[CH3] + CC(CO)CCO[C]=O", "bond_dissociation_enthalpy_kj_per_mol": 396.1}
{"bond": "C-O", "radicals_formed": "C[C]=O + CC(CO)CC[O]", "bond_dissociation_enthalpy_kj_per_mol": 418.7}
{"bond": "C-O", "radicals_formed": "CC([O])=O + [CH2]CC(C)CO", "bond_dissociation_enthalpy_kj_per_mol": 378.6}
{"bond": "C-C", "radicals_formed": "[CH2]OC(C)=O + [CH2]C(C)CO", "bond_dissociation_enthalpy_kj_per_mol": 377.7}
{"bond": "C-C", "radicals_formed": "[CH2]COC(C)=O + C[CH]CO", "bond_dissociation_enthalpy_kj_per_mol": 377.4}
{"bond": "C-C", "radicals_formed": "CC(=O)OCC[CH]CO + [CH3]", "bond_dissociation_enthalpy_kj_per_mol": 371.6}
{"bond": "C-C", "radicals_formed": "C[CH]CCOC(C)=O + [CH2]O", "bond_dissociation_enthalpy_kj_per_mol": 361.1}
{"bond": "C-O", "radicals_formed": "[CH2]C(C)CCOC(C)=O + [OH]", "bond_dissociation_enthalpy_kj_per_mol": 399.8}
{"bond": "C-H", "radicals_formed": "[CH2]C(=O)OCCC(C)CO + [H]", "bond_dissociation_enthalpy_kj_per_mol": 416.1}
{"bond": "C-H", "radicals_formed": "CC(=O)O[CH]CC(C)CO + [H]", "bond_dissociation_enthalpy_kj_per_mol": 408.6}
{"bond": "C-H", "radicals_formed": "CC(=O)OC[CH]C(C)CO + [H]", "bond_dissociation_enthalpy_kj_per_mol": 409.6}
{"bond": "C-H", "radicals_formed": "C[C](CO)CCOC(C)=O + [H]", "bond_dissociation_enthalpy_kj_per_mol": 406.3}
{"bond": "C-H", "radicals_formed": "[CH2]C(CO)CCOC(C)=O + [H]", "bond_dissociation_enthalpy_kj_per_mol": 429.3}
{"bond": "C-H", "radicals_formed": "CC(=O)OCCC(C)[CH]O + [H]", "bond_dissociation_enthalpy_kj_per_mol": 402.7}
{"bond": "O-H", "radicals_formed": "CC(=O)OCCC(C)C[O] + [H]", "bond_dissociation_enthalpy_kj_per_mol": 439.1}

**CC(=O)OCCC(C)Cl**

{"bond": "C-C", "radicals_formed": "[CH3] + CC(Cl)CCO[C]=O", "bond_dissociation_enthalpy_kj_per_mol": 394.4}
{"bond": "C-O", "radicals_formed": "C[C]=O + CC(Cl)CC[O]", "bond_dissociation_enthalpy_kj_per_mol": 417.4}
{"bond": "C-O", "radicals_formed": "CC([O])=O + [CH2]CC(C)Cl", "bond_dissociation_enthalpy_kj_per_mol": 374.6}
{"bond": "C-C", "radicals_formed": "[CH2]OC(C)=O + [CH2]C(C)Cl", "bond_dissociation_enthalpy_kj_per_mol": 375.4}
{"bond": "C-C", "radicals_formed": "[CH2]COC(C)=O + C[CH]Cl", "bond_dissociation_enthalpy_kj_per_mol": 374.2}
{"bond": "C-C", "radicals_formed": "CC(=O)OCC[CH]Cl + [CH3]", "bond_dissociation_enthalpy_kj_per_mol": 373.9}
{"bond": "C-Cl", "radicals_formed": "C[CH]CCOC(C)=O + [Cl]", "bond_dissociation_enthalpy_kj_per_mol": 359.7}
{"bond": "C-H", "radicals_formed": "[CH2]C(=O)OCCC(C)Cl + [H]", "bond_dissociation_enthalpy_kj_per_mol": 411.9}
{"bond": "C-H", "radicals_formed": "CC(=O)O[CH]CC(C)Cl + [H]", "bond_dissociation_enthalpy_kj_per_mol": 413.1}
{"bond": "C-H", "radicals_formed": "CC(=O)OC[CH]C(C)Cl + [H]", "bond_dissociation_enthalpy_kj_per_mol": 415.5}
{"bond": "C-H", "radicals_formed": "C[C](Cl)CCOC(C)=O + [H]", "bond_dissociation_enthalpy_kj_per_mol": 405.2}
{"bond": "C-H", "radicals_formed": "[CH2]C(Cl)CCOC(C)=O + [H]", "bond_dissociation_enthalpy_kj_per_mol": 425.8}

**CC(=O)OCCC(C)F**

{"bond": "C-C", "radicals_formed": "[CH3] + CC(F)CCO[C]=O", "bond_dissociation_enthalpy_kj_per_mol": 394.3}
{"bond": "C-O", "radicals_formed": "C[C]=O + CC(F)CC[O]", "bond_dissociation_enthalpy_kj_per_mol": 417.7}
{"bond": "C-O", "radicals_formed": "CC([O])=O + [CH2]CC(C)F", "bond_dissociation_enthalpy_kj_per_mol": 374.2}
{"bond": "C-C", "radicals_formed": "[CH2]OC(C)=O + [CH2]C(C)F", "bond_dissociation_enthalpy_kj_per_mol": 380.9}
{"bond": "C-C", "radicals_formed": "[CH2]COC(C)=O + C[CH]F", "bond_dissociation_enthalpy_kj_per_mol": 387.1}
{"bond": "C-C", "radicals_formed": "CC(=O)OCC[CH]F + [CH3]", "bond_dissociation_enthalpy_kj_per_mol": 389.0}
{"bond": "C-F", "radicals_formed": "C[CH]CCOC(C)=O + [F]", "bond_dissociation_enthalpy_kj_per_mol": 483.9}
{"bond": "C-H", "radicals_formed": "[CH2]C(=O)OCCC(C)F + [H]", "bond_dissociation_enthalpy_kj_per_mol": 412.0}
{"bond": "C-H", "radicals_formed": "CC(=O)O[CH]CC(C)F + [H]", "bond_dissociation_enthalpy_kj_per_mol": 412.6}
{"bond": "C-H", "radicals_formed": "CC(=O)OC[CH]C(C)F + [H]", "bond_dissociation_enthalpy_kj_per_mol": 424.8}
{"bond": "C-H", "radicals_formed": "C[C](F)CCOC(C)=O + [H]", "bond_dissociation_enthalpy_kj_per_mol": 411.7}
{"bond": "C-H", "radicals_formed": "[CH2]C(F)CCOC(C)=O + [H]", "bond_dissociation_enthalpy_kj_per_mol": 433.3}

**CC(=O)OCCC(C)N**

{"bond": "C-C", "radicals_formed": "[CH3] + CC(N)CCO[C]=O", "bond_dissociation_enthalpy_kj_per_mol": 395.2}
{"bond": "C-O", "radicals_formed": "C[C]=O + CC(N)CC[O]", "bond_dissociation_enthalpy_kj_per_mol": 421.8}
{"bond": "C-O", "radicals_formed": "CC([O])=O + [CH2]CC(C)N", "bond_dissociation_enthalpy_kj_per_mol": 377.5}
{"bond": "C-C", "radicals_formed": "[CH2]OC(C)=O + [CH2]C(C)N", "bond_dissociation_enthalpy_kj_per_mol": 383.1}
{"bond": "C-C", "radicals_formed": "[CH2]COC(C)=O + C[CH]N", "bond_dissociation_enthalpy_kj_per_mol": 356.4}
{"bond": "C-C", "radicals_formed": "CC(=O)OCC[CH]N + [CH3]", "bond_dissociation_enthalpy_kj_per_mol": 354.0}
{"bond": "C-N", "radicals_formed": "C[CH]CCOC(C)=O + [NH2]", "bond_dissociation_enthalpy_kj_per_mol": 367.3}
{"bond": "C-H", "radicals_formed": "[CH2]C(=O)OCCC(C)N + [H]", "bond_dissociation_enthalpy_kj_per_mol": 412.4}
{"bond": "C-H", "radicals_formed": "CC(=O)O[CH]CC(C)N + [H]", "bond_dissociation_enthalpy_kj_per_mol": 413.7}
{"bond": "C-H", "radicals_formed": "CC(=O)OC[CH]C(C)N + [H]", "bond_dissociation_enthalpy_kj_per_mol": 426.0}
{"bond": "C-H", "radicals_formed": "C[C](N)CCOC(C)=O + [H]", "bond_dissociation_enthalpy_kj_per_mol": 381.2}
{"bond": "C-H", "radicals_formed": "[CH2]C(N)CCOC(C)=O + [H]", "bond_dissociation_enthalpy_kj_per_mol": 428.3}
{"bond": "N-H", "radicals_formed": "CC(=O)OCCC(C)[NH] + [H]", "bond_dissociation_enthalpy_kj_per_mol": 425.2}